Bonds broken and formed, calculated (isolated molecules, 298.15 K, bond dissociation enthalpies in kJ/mol, from a machine-learned potential, ±2 kJ/mol)

C=C(O)CC(C)=O + ClCl (chlorine) -> C=C(O)Cl + CC(=O)CCl
Broken: C-C in C=C(O)CC(C)=O 405.6, Cl-Cl in ClCl (chlorine) 242.0
Formed: C-Cl in C=C(O)Cl 392.3, C-Cl in CC(=O)CCl 318.9
ΔH = 647.6 - 711.2 = -63.6 kJ/mol